Geometry and vibrations, computed (isolated molecules, Å, at the energy minimum)

NS(=O)(=O)[C@H]1CC[C@H](C[C@H]2NCC[C@@H]2Cl)C1, C10H19ClN2O2S

35
NS(=O)(=O)[C@H]1CC[C@H](C[C@H]2NCC[C@@H]2Cl)C1 C10H19ClN2O2S
N 3.0817 0.2110 0.5552
S 3.4717 0.1026 -1.0422
O 3.4608 1.4076 -1.6261
O 4.6356 -0.7255 -1.1110
C 2.0946 -0.7892 -1.7214
C 1.9675 -2.2157 -1.1477
C 0.4860 -2.3541 -0.7841
C 0.0854 -0.9426 -0.3592
C -1.4121 -0.7211 -0.2321
C -1.7795 0.6909 0.1887
N -3.2278 0.8930 0.2257
C -3.4196 2.0099 1.1509
C -2.4393 1.7506 2.2979
C -1.2488 1.0906 1.5941
Cl 0.1453 2.2241 1.4600
C 0.7586 -0.0795 -1.4283
H 3.8802 -0.0262 1.1259
H 2.6754 1.1047 0.7979
H 2.3253 -0.7886 -2.7867
H 2.5802 -2.3088 -0.2518
H 2.3128 -2.9644 -1.8557
H -0.0981 -2.6440 -1.6622
H 0.3139 -3.0999 -0.0089
H 0.5693 -0.7328 0.5992
H -1.8242 -1.4255 0.4997
H -1.8962 -0.9342 -1.1890
H -1.3717 1.4062 -0.5293
H -3.6640 0.0643 0.6175
H -3.1598 2.9332 0.6305
H -4.4566 2.0788 1.4697
H -2.1489 2.6367 2.8568
H -2.8779 1.0349 2.9954
H -0.8603 0.2372 2.1431
H 0.1477 -0.0855 -2.3342
H 0.8925 0.9612 -1.1387

Harmonic vibrations (cm^-1): 30, 45, 59, 73, 89, 103, 155, 190, 200, 225, 251, 258, 283, 312, 346, 367, 375, 413, 455, 468, 480, 540, 587, 597, 640, 648, 659, 718, 721, 831, 838, 851, 882, 892, 900, 931, 939, 958, 962, 984, 1005, 1028, 1046, 1086, 1090, 1095, 1108, 1122, 1129, 1143, 1158, 1180, 1187, 1208, 1220, 1243, 1261, 1275, 1293, 1295, 1302, 1306, 1321, 1336, 1340, 1353, 1356, 1367, 1371, 1395, 1399, 1423, 1472, 1488, 1490, 1493, 1498, 1510, 1514, 1593, 3003, 3026, 3034, 3044, 3048, 3049, 3055, 3066, 3074, 3087, 3098, 3110, 3116, 3123, 3130, 3131, 3482, 3523, 3640
Zero-point energy: 188.1 kcal/mol
Entropy at 298.15 K (vibrations below 60 cm^-1 counted as 60): 536.5 J/(mol K)
Rotational constants (GHz): 0.814, 0.249, 0.211

NS(=O)(=O)[C@H]1CC[C@@H](C[C@H]2NCC[C@@H]2Cl)C1, C10H19ClN2O2S

35
NS(=O)(=O)[C@H]1CC[C@@H](C[C@H]2NCC[C@@H]2Cl)C1 C10H19ClN2O2S
N 1.9633 0.7987 -1.4907
S 2.2145 -0.6273 -2.2390
O 3.6299 -0.7654 -2.3813
O 1.3465 -0.6611 -3.3732
C 1.6540 -1.9201 -1.1372
C 2.3112 -1.8485 0.2503
C 1.2855 -1.1342 1.1295
C -0.0593 -1.6629 0.6213
C -1.2948 -0.8468 1.0125
C -1.1714 0.6634 0.9304
N -0.8775 1.1913 -0.4075
C -1.1839 2.6350 -0.3237
C -2.2602 2.8151 0.7717
C -2.4516 1.4023 1.3256
Cl -2.7435 1.3702 3.0845
C 0.1345 -1.8331 -0.8984
H 2.6595 0.9837 -0.7841
H 1.0001 0.9560 -1.1813
H 1.9428 -2.8201 -1.6791
H 3.2877 -1.3669 0.2209
H 2.4649 -2.8653 0.6136
H 1.4356 -1.3244 2.1918
H 1.3520 -0.0574 0.9750
H -0.1913 -2.6616 1.0465
H -1.5706 -1.0783 2.0434
H -2.1404 -1.1633 0.3911
H -0.3785 1.0104 1.6005
H -1.5201 0.7613 -1.0661
H -1.4968 3.0002 -1.2982
H -0.2720 3.1642 -0.0495
H -3.1918 3.2174 0.3814
H -1.9145 3.4782 1.5616
H -3.3115 0.9075 0.8753
H -0.3699 -2.7243 -1.2667
H -0.2825 -0.9941 -1.4508

Harmonic vibrations (cm^-1): 31, 40, 50, 88, 104, 124, 169, 184, 198, 232, 241, 294, 310, 331, 354, 378, 436, 443, 467, 486, 494, 538, 564, 619, 677, 685, 695, 756, 765, 814, 830, 845, 883, 891, 907, 941, 954, 962, 969, 979, 1018, 1024, 1045, 1073, 1091, 1101, 1112, 1127, 1141, 1154, 1169, 1188, 1204, 1216, 1230, 1240, 1255, 1280, 1300, 1304, 1311, 1319, 1326, 1333, 1345, 1350, 1358, 1370, 1383, 1395, 1406, 1421, 1462, 1489, 1496, 1500, 1501, 1512, 1520, 1630, 3006, 3025, 3030, 3056, 3063, 3063, 3072, 3080, 3080, 3082, 3092, 3104, 3115, 3121, 3129, 3139, 3320, 3478, 3610
Zero-point energy: 188.8 kcal/mol
Entropy at 298.15 K (vibrations below 60 cm^-1 counted as 60): 526.7 J/(mol K)
Rotational constants (GHz): 0.878, 0.232, 0.204

NS(=O)(=O)[C@H]1CC[C@H](CCC(F)(F)F)O1, C7H12F3NO3S

27
NS(=O)(=O)[C@H]1CC[C@H](CCC(F)(F)F)O1 C7H12F3NO3S
N 3.1304 1.3765 0.5753
S 2.6863 -0.0834 1.1701
O 1.7882 0.1122 2.2667
O 3.8761 -0.8644 1.3050
C 1.7357 -0.7858 -0.1835
C 1.2292 -2.1865 0.2025
C -0.2803 -2.0753 -0.0272
C -0.5353 -0.5902 0.1584
C -1.7621 -0.0446 -0.5306
C -1.8950 1.4568 -0.3210
C -3.0998 2.0296 -1.0088
F -3.0520 1.8504 -2.3359
F -4.2391 1.4665 -0.5804
F -3.2075 3.3461 -0.7930
O 0.6200 0.0261 -0.4396
H 2.6144 2.1391 0.9869
H 4.1316 1.4955 0.6162
H 2.3973 -0.7688 -1.0476
H 1.6998 -2.9548 -0.4033
H 1.4489 -2.3997 1.2471
H -0.5405 -2.3625 -1.0463
H -0.8541 -2.6856 0.6664
H -0.5485 -0.3404 1.2243
H -1.6956 -0.2707 -1.5954
H -2.6406 -0.5557 -0.1343
H -1.0211 1.9753 -0.7108
H -1.9863 1.6944 0.7388

Harmonic vibrations (cm^-1): 27, 42, 46, 72, 78, 125, 141, 172, 210, 217, 249, 289, 310, 357, 368, 410, 436, 485, 522, 545, 552, 569, 584, 608, 668, 711, 768, 778, 852, 873, 882, 909, 959, 969, 1012, 1049, 1072, 1082, 1090, 1119, 1134, 1163, 1181, 1192, 1214, 1233, 1273, 1284, 1296, 1313, 1325, 1342, 1346, 1354, 1378, 1405, 1421, 1450, 1483, 1491, 1499, 1510, 1587, 3026, 3054, 3063, 3075, 3085, 3102, 3104, 3126, 3136, 3146, 3546, 3664
Zero-point energy: 130.4 kcal/mol
Entropy at 298.15 K (vibrations below 60 cm^-1 counted as 60): 520.9 J/(mol K)
Rotational constants (GHz): 1.142, 0.228, 0.207

NS(=O)(=O)[C@H]1CC[C@@H](CCO)C1, C7H15NO3S

27
NS(=O)(=O)[C@H]1CC[C@@H](CCO)C1 C7H15NO3S
N 2.7141 -1.6560 -1.3014
S 2.0789 -0.2383 -1.8591
O 3.1618 0.5656 -2.3346
O 0.9770 -0.5693 -2.7116
C 1.4434 0.5169 -0.3861
C 0.7500 1.8490 -0.7543
C -0.7399 1.5456 -0.6274
C -0.8080 0.5869 0.5588
C -2.1428 -0.1264 0.6977
C -2.1805 -1.1235 1.8350
O -1.9020 -0.4251 3.0435
C 0.3749 -0.3556 0.3008
H 2.2570 -2.4464 -1.7326
H 3.7147 -1.6738 -1.4372
H 2.3223 0.6728 0.2366
H 1.0422 2.2150 -1.7369
H 1.0442 2.6025 -0.0241
H -1.0915 1.0360 -1.5275
H -1.3411 2.4427 -0.4848
H -0.6132 1.1491 1.4755
H -2.3637 -0.6574 -0.2329
H -2.9362 0.6083 0.8495
H -3.1657 -1.5946 1.8821
H -1.4371 -1.9099 1.6707
H -1.9714 -1.0416 3.7730
H 0.7601 -0.8226 1.2042
H 0.0525 -1.1497 -0.3770

Harmonic vibrations (cm^-1): 32, 46, 64, 97, 161, 183, 200, 219, 248, 263, 304, 339, 372, 415, 424, 486, 514, 542, 574, 641, 656, 716, 809, 855, 893, 898, 936, 945, 954, 974, 1018, 1055, 1072, 1089, 1104, 1121, 1145, 1168, 1184, 1189, 1228, 1254, 1257, 1283, 1297, 1310, 1317, 1347, 1349, 1364, 1382, 1400, 1416, 1456, 1479, 1487, 1496, 1510, 1531, 1594, 3006, 3025, 3038, 3043, 3047, 3053, 3063, 3081, 3098, 3104, 3119, 3122, 3536, 3647, 3861
Zero-point energy: 145.1 kcal/mol
Entropy at 298.15 K (vibrations below 60 cm^-1 counted as 60): 473.5 J/(mol K)
Rotational constants (GHz): 1.712, 0.427, 0.393

NS(=O)(=O)[C@H]1CC[C@@H](CCO)CS1, C7H15NO3S2

28
NS(=O)(=O)[C@H]1CC[C@@H](CCO)CS1 C7H15NO3S2
N -0.8985 -4.1164 -0.5395
S -1.4470 -2.6083 -0.2395
O -2.8236 -2.5985 -0.6189
O -1.0382 -2.2781 1.0876
C -0.5799 -1.5249 -1.3874
C -1.1060 -0.0918 -1.3155
C -0.6740 0.7017 -0.0858
C 0.8431 0.8101 0.0615
C 1.2605 1.6740 1.2537
C 0.9781 3.1578 1.1209
O -0.4114 3.3987 1.3143
C 1.4645 -0.5730 0.2253
S 1.2080 -1.6500 -1.2072
H -1.2388 -4.4921 -1.4122
H 0.1014 -4.2037 -0.4201
H -0.8060 -1.9479 -2.3675
H -2.1949 -0.1269 -1.3724
H -0.7475 0.4122 -2.2157
H -1.0822 0.2446 0.8178
H -1.1030 1.6986 -0.1536
H 1.2557 1.2586 -0.8502
H 0.7820 1.3071 2.1654
H 2.3396 1.5658 1.3949
H 1.5587 3.6998 1.8717
H 1.2940 3.5085 0.1323
H -0.5560 4.3459 1.3141
H 1.0717 -1.0663 1.1135
H 2.5495 -0.5056 0.3126

Harmonic vibrations (cm^-1): 13, 60, 66, 129, 154, 161, 207, 219, 241, 254, 285, 301, 310, 351, 388, 413, 419, 457, 481, 513, 517, 580, 644, 730, 747, 759, 813, 840, 877, 900, 909, 963, 968, 1006, 1069, 1086, 1094, 1103, 1117, 1143, 1151, 1186, 1195, 1220, 1245, 1260, 1280, 1291, 1314, 1323, 1343, 1374, 1388, 1402, 1409, 1414, 1459, 1466, 1478, 1483, 1503, 1527, 1592, 2997, 3001, 3022, 3038, 3045, 3055, 3059, 3073, 3074, 3092, 3116, 3126, 3528, 3648, 3855
Zero-point energy: 146.3 kcal/mol
Entropy at 298.15 K (vibrations below 60 cm^-1 counted as 60): 492.7 J/(mol K)
Rotational constants (GHz): 1.211, 0.363, 0.324

NS(=O)(=O)[C@H]1CC[C@H](CCOC(F)(F)F)[C@H](Cl)COC1, C10H17ClF3NO4S

37
NS(=O)(=O)[C@H]1CC[C@H](CCOC(F)(F)F)[C@H](Cl)COC1 C10H17ClF3NO4S
N -0.4734 4.4604 0.4129
S -0.0227 4.0412 -1.1147
O 1.3398 4.4313 -1.2912
O -1.0503 4.4913 -2.0009
C -0.0854 2.2587 -1.0908
C 0.8567 1.6897 -0.0280
C 1.4369 0.2925 -0.3118
C 0.6069 -0.9137 0.1545
C 1.5323 -1.9852 0.7372
C 0.8393 -3.2475 1.1907
O -0.1803 -2.8577 2.1357
C -0.9509 -3.8527 2.5816
F -0.2506 -4.8120 3.1986
F -1.8214 -3.3559 3.4416
F -1.6332 -4.4544 1.5971
C -0.3365 -1.4807 -0.9034
Cl 0.5425 -2.3861 -2.1872
C -1.1532 -0.4156 -1.6135
O -1.6753 0.4569 -0.6318
C -1.5507 1.8239 -0.9598
H 0.2855 4.9025 0.9106
H -1.3102 5.0251 0.4009
H 0.3038 2.0265 -2.0860
H 0.3480 1.6909 0.9378
H 1.7013 2.3753 0.0486
H 2.3919 0.2463 0.2139
H 1.6872 0.1933 -1.3721
H -0.0555 -0.5816 0.9558
H 2.2830 -2.2713 -0.0021
H 2.0622 -1.5500 1.5860
H 1.5404 -3.9178 1.6852
H 0.3730 -3.7743 0.3591
H -1.0011 -2.2087 -0.4427
H -0.5098 0.1132 -2.3175
H -1.9628 -0.8754 -2.1837
H -2.0925 2.0619 -1.8773
H -2.0146 2.3602 -0.1334

Harmonic vibrations (cm^-1): 14, 25, 32, 54, 59, 96, 111, 123, 140, 168, 180, 203, 221, 232, 243, 249, 270, 283, 319, 352, 376, 394, 426, 434, 441, 443, 466, 499, 534, 551, 563, 582, 610, 627, 648, 687, 696, 777, 786, 822, 872, 893, 911, 950, 956, 981, 989, 1005, 1048, 1060, 1086, 1097, 1102, 1118, 1131, 1143, 1165, 1172, 1188, 1189, 1206, 1231, 1263, 1270, 1277, 1284, 1288, 1298, 1314, 1329, 1336, 1355, 1364, 1383, 1391, 1402, 1407, 1414, 1420, 1428, 1442, 1481, 1489, 1495, 1508, 1525, 1538, 1594, 3029, 3042, 3044, 3046, 3047, 3053, 3065, 3069, 3074, 3088, 3096, 3098, 3108, 3115, 3125, 3539, 3651
Zero-point energy: 182.7 kcal/mol
Entropy at 298.15 K (vibrations below 60 cm^-1 counted as 60): 614.3 J/(mol K)
Rotational constants (GHz): 0.528, 0.120, 0.112